**Car of single atoms of Cl and Na, Na15Cl11, computed**

Start (Å):
Cl -9.28 -0.08 0.00
Na -6.58 -0.00 0.09
Cl -3.81 -0.04 -0.05
Cl -1.17 -0.05 -0.04
Na 1.71 0.05 0.03
Na 4.39 -0.05 0.02
Cl 7.14 -0.04 0.03
Na 9.27 0.55 0.05
Na 9.30 3.25 0.02
Cl 7.06 3.76 -0.05
Cl 4.49 4.10 0.06
Na 3.29 6.54 0.10
Cl 1.06 7.49 0.05
Na -1.61 7.47 0.06
Na -3.90 6.77 0.11
Cl -5.29 4.39 -0.02
Na -7.64 3.76 0.06
Cl -9.30 2.78 0.12
Na -3.03 -2.83 -0.02
Na -8.25 -2.83 -0.06
Na -6.87 -5.00 0.11
Cl -4.16 -4.95 0.06
Na 8.18 -2.86 -0.03
Cl 3.02 -2.75 -0.08
Na 4.23 -4.98 -0.01
Na 6.83 -5.11 -0.03

Relaxed: Na15Cl11
Energy released: 488 kcal/mol, ±2%


**Heart of single atoms of C, C20**

Start (Å):
C (-0.05, 1.63, 0.06); C (0.66, 2.84, -0.03); C (2.02, 3.59, -0.03); C (3.50, 3.60, 0.02); C (4.58, 2.53, -0.16); C (5.01, 1.10, -0.01); C (4.47, -0.35, -0.06); C (3.61, -1.42, 0.04); C (2.43, -2.51, 0.04); C (1.21, -3.49, 0.07); C (0.19, -4.74, 0.06); C (-1.35, -3.44, -0.02); C (-2.46, -2.53, 0.04); C (-3.66, -1.44, -0.01); C (-4.52, -0.35, 0.05); C (-5.00, 1.25, 0.04); C (-4.64, 2.62, -0.09); C (-3.37, 3.42, -0.01); C (-1.82, 3.68, 0.05); C (-0.61, 2.99, -0.05)

Relaxed: C20
Energy released: 27.9 eV, ±2%


**House of single atoms of F and Li, Li8F8**

Start (Å):
F -3.34 -0.11 0.04
Li -1.73 -0.03 -0.04
F -0.23 0.03 0.06
Li 1.44 -0.08 0.01
F 2.95 -0.09 -0.05
Li 3.37 1.18 0.01
F 3.56 2.80 0.00
Li 3.33 4.30 -0.04
F 2.29 5.53 -0.05
Li 1.30 6.64 0.02
F 0.21 7.77 0.08
Li -0.94 6.88 -0.03
F -2.09 5.77 -0.06
Li -3.15 4.73 -0.07
F -3.36 3.07 -0.01
Li -3.39 1.64 0.04

Relaxed: Li8F8
Energy released: 418 kJ/mol, ±2%

Relaxed positions (Å):
F -3.24 0.25 -0.00
Li -1.83 -0.69 -0.02
F -0.21 -1.17 -0.04
Li 1.45 -0.88 -0.03
F 2.95 -0.10 -0.01
Li 3.94 1.27 -0.01
F 4.45 2.88 -0.01
Li 4.09 4.53 0.01
F 3.25 6.00 0.03
Li 1.85 6.95 0.03
F 0.24 7.45 0.01
Li -1.42 7.14 -0.01
F -2.92 6.36 -0.02
Li -3.90 4.98 -0.01
F -4.42 3.37 -0.01
Li -4.08 1.71 -0.00


**Spiral of single atoms of Na, Na28**

Start (Å):
Na (-2.30, -0.12, -0.05); Na (-1.89, -2.25, 0.05); Na (0.19, -3.50, 0.03); Na (2.55, -3.11, -0.00); Na (4.18, -1.38, 0.04); Na (4.63, 0.97, -0.01); Na (3.95, 3.27, 0.02); Na (2.35, 4.94, 0.01); Na (0.09, 5.76, -0.13); Na (-2.35, 5.47, -0.02); Na (-4.37, 4.58, 0.00); Na (-6.17, 2.81, -0.01); Na (-6.79, 0.44, 0.02); Na (-6.90, -1.95, 0.01); Na (-6.18, -4.24, -0.02); Na (-4.74, -6.16, 0.06); Na (-2.61, -7.44, -0.00); Na (-0.35, -8.10, -0.20); Na (2.02, -8.11, -0.01); Na (4.44, -7.34, -0.03); Na (6.25, -5.87, -0.02); Na (7.88, -4.25, 0.14); Na (8.92, -2.01, -0.08); Na (9.16, 0.51, 0.01); Na (9.18, 2.81, 0.06); Na (8.35, 5.09, 0.03); Na (6.88, 6.97, -0.19); Na (5.17, 8.76, 0.01)

Relaxed: Na28
Energy released: 2131 kJ/mol, ±2%

Heated to 2200 K, 1.5 ps at each temperature: Na20, Na3, Na2 and 3 Na


**Spring of single atoms of H, H24**

Start (Å):
H (1.81, 1.30, 0.39); H (0.56, 2.03, 0.60); H (-0.79, 2.22, 0.94); H (-1.88, 1.20, 1.20); H (-2.23, -0.20, 1.54); H (-1.80, -1.54, 1.82); H (-0.45, -2.25, 2.10); H (1.07, -2.01, 2.52); H (2.06, -0.95, 2.81); H (2.39, 0.44, 3.07); H (1.56, 1.61, 3.36); H (0.29, 2.22, 3.59); H (-1.18, 1.91, 3.94); H (-2.14, 0.80, 4.20); H (-2.15, -0.54, 4.50); H (-1.35, -1.85, 4.82); H (-0.09, -2.24, 5.16); H (1.46, -1.82, 5.46); H (2.09, -0.70, 5.65); H (2.16, 0.82, 5.97); H (1.24, 1.84, 6.41); H (-0.21, 2.22, 6.65); H (-1.52, 1.59, 6.97); H (-2.17, 0.40, 7.22)

Relaxed: 11 H2 and 2 H
Energy released: 623 kcal/mol, ±2%

Relaxed positions (Å):
H (1.87, 1.62, 0.20); H (1.14, 1.71, 0.28); H (-1.60, 2.34, 0.98); H (-1.90, 1.67, 0.89); H (-2.72, -0.90, 1.49); H (-2.20, -1.43, 1.45); H (-0.03, -3.08, 2.01); H (0.50, -2.57, 2.13); H (3.18, -1.60, 2.48); H (2.44, 1.18, 3.11); H (2.56, 1.85, 3.41); H (-0.13, 2.44, 3.77); H (-0.77, 2.78, 3.92); H (-2.60, 0.65, 4.25); H (-2.71, -0.08, 4.32); H (-1.36, -2.44, 5.03); H (-0.66, -2.44, 5.26); H (2.09, -1.96, 5.53); H (2.12, -1.23, 5.69); H (2.60, 1.46, 6.26); H (1.93, 1.64, 6.53); H (-0.42, 3.35, 6.98); H (-2.15, 1.11, 7.45); H (-2.47, 0.44, 7.49)


**Table of single atoms of C, H and S, C16H2S4**

Start (Å):
C -2.84 -1.75 -0.08
C -1.58 -1.82 0.03
C -0.13 -1.89 0.01
C 1.17 -1.86 0.13
C 2.51 -1.93 -0.05
C 2.86 -0.86 0.01
C 2.85 0.59 0.03
C 2.86 1.86 -0.03
C 1.53 1.93 -0.05
C 0.21 1.75 -0.05
C -1.38 1.87 -0.07
C -2.48 1.88 0.05
C -2.86 0.85 -0.12
C -2.90 -0.49 -0.03
S -2.83 -1.89 -1.39
S -2.88 -1.93 -2.81
H -2.86 1.85 -1.31
H -2.90 1.91 -2.84
C 2.78 -2.00 -1.40
C 2.81 -1.87 -2.82
S 2.86 1.83 -1.35
S 2.78 1.82 -2.80

Relaxed: C16S4 and H2 (hydrogen)
Energy released: 1340 kcal/mol, ±2%